**Isomers, computed (isolated molecules, 298.15 K)**

**C4H8OS (±0.007 eV)**

isomer	relative enthalpy (eV)
CO[C@H]1C[C@@H]1S	0.000
CO[C@H]1C[C@H]1S	0.070

**C14H24B2N2O4S (±0.014 eV)**

isomer	relative enthalpy (eV)
Cc1ccc(N[C@]2(N(C)C)CSCC[C@H]2B(O)O)cc1B(O)O	0.000
Cc1ccc(N[C@]2(N(C)C)CSCC[C@@H]2B(O)O)cc1B(O)O	0.103